Isomers (computed, isolated molecules, 298.15 K)

C9H15BrN2O3 (±1 kJ/mol)

| isomer | relative enthalpy (kJ/mol) |
| --- | --- |
| O=CN1CC[C@@H]2CCC[C@](Br)(NO)O[C@H]21 | 5 |
| O=CN1CC[C@@H]2CCC[C@@](Br)(NO)O[C@@H]21 | 2 |
| O=CN1CC[C@@H]2CCC[C@@](Br)(NO)O[C@H]21 | 1 |
| O=CN1CC[C@@H]2CCC[C@](Br)(NO)O[C@@H]21 | 0 |

C9H7NO (±2 kJ/mol)

| isomer | relative enthalpy (kJ/mol) |
| --- | --- |
| C#Cc1cccnc1[C@@H]1CO1 | 301 |
| O=Cc1ccc2cc[nH]c2c1 | 0 |

C5H9F3N2O2S (±1 kJ/mol)

| isomer | relative enthalpy (kJ/mol) |
| --- | --- |
| C[S@@](=O)CNC(=O)[C@H](N)C(F)(F)F | 4 |
| C[S@@](=O)CNC(=O)[C@@H](N)C(F)(F)F | 0 |